Calculated forces (eV/Å, ±0.009) and positions (Å), a distorted molecule. Atoms in the order of the SMILES, hydrogens last

CS(=O)(=O)CCCN

Energy above the relaxed shape: 0.802 eV

atom	Fx (eV/Å)	Fy (eV/Å)	Fz (eV/Å)	x (Å)	y (Å)	z (Å)
C1	0.444	-0.576	1.970	-0.198	-2.221	1.702
S2	-4.712	-2.674	-8.081	-0.161	-0.524	1.312
O3	3.744	3.481	5.091	0.526	0.241	2.182
O4	0.488	-0.278	0.913	-1.520	-0.153	0.939
C5	0.771	-0.472	2.160	0.695	-0.536	-0.339
C6	1.167	0.196	1.361	1.070	0.875	-0.780
C7	-1.548	-0.987	-0.285	-0.074	1.845	-0.974
N8	2.058	-1.430	0.951	-1.147	1.203	-1.813
H9	0.077	0.020	-0.983	-0.734	-2.302	2.683
H10	-0.263	-0.087	-0.405	0.831	-2.524	1.944
H11	0.093	0.315	0.211	-0.657	-2.822	0.914
H12	-0.711	0.781	-0.626	1.594	-1.189	-0.131
H13	-0.269	-0.255	-0.229	0.022	-1.012	-1.028
H14	0.290	0.205	-0.266	1.597	0.734	-1.713
H15	-0.735	-0.526	-1.137	1.781	1.310	0.003
H16	-0.298	-0.343	0.483	0.293	2.746	-1.497
H17	0.572	0.615	-0.087	-0.551	2.041	-0.005
H18	0.291	-0.032	0.295	-1.795	0.682	-1.236
H19	-1.460	2.045	-1.335	-1.674	1.893	-2.215

Bond to hydrogen, length, relaxed length, force on H away from its neighbour:
C1–H9 1.121 1.087 -0.899
C1–H10 1.100 1.087 -0.311
C1–H11 1.092 1.086 -0.365
C5–H12 1.130 1.090 -1.132
C5–H13 1.074 1.090 0.428
C6–H14 1.081 1.091 0.344
C6–H15 1.144 1.090 -1.436
C7–H16 1.105 1.089 -0.608
C7–H17 1.098 1.093 -0.216
N8–H18 1.012 1.012 -0.002
N8–H19 0.957 1.010 2.840